One bond to hydrogen stretched or pressed: computed positions (bohr) and forces (hartree/bohr, ±0.00018); atoms in the order of the SMILES, hydrogens last

| molecule | bond | relaxed length (bohr) | length (bohr) | force on H, away from its neighbour (hartree/bohr) | energy above the relaxed shape (hartree) |
| --- | --- | --- | --- | --- | --- |
| N#Cc1ccc(/C=C\OCCO)cc1 | C11–H22 | 2.067 | 2.273 | -0.0493 | 0.0057 |

## N#Cc1ccc(/C=C\OCCO)cc1

atom x y z Fx Fy Fz
N1 2.438 10.852 -1.771 -0.0004 -0.0008 0.0001
C2 1.499 8.880 -1.610 0.0007 0.0012 -0.0001
C3 0.343 6.440 -1.411 -0.0005 -0.0004 -0.0001
C4 1.792 4.342 -0.736 -0.0005 -0.0005 -0.0001
C5 0.682 1.977 -0.543 -0.0001 0.0006 -0.0002
C6 -1.906 1.652 -1.022 0.0000 0.0001 0.0002
C7 -3.209 -0.773 -0.867 0.0002 0.0004 -0.0001
C8 -2.302 -3.037 -0.185 -0.0001 -0.0002 -0.0001
O9 0.110 -3.456 0.554 -0.0003 0.0000 0.0002
C10 0.759 -6.052 0.908 0.0012 0.0016 -0.0014
C11 3.205 -6.097 2.360 0.0311 0.0229 -0.0203
O12 2.924 -5.047 4.796 0.0012 -0.0012 -0.0032
C13 -3.328 3.784 -1.699 0.0001 -0.0003 -0.0001
C14 -2.235 6.151 -1.896 0.0002 0.0002 0.0000
H15 3.786 4.574 -0.369 0.0003 0.0000 0.0001
H16 1.823 0.370 -0.032 0.0002 -0.0002 0.0000
H17 -5.193 -0.760 -1.356 0.0000 0.0000 0.0000
H18 -3.527 -4.678 -0.168 -0.0001 -0.0001 0.0000
H19 -0.728 -6.993 1.986 0.0004 0.0000 0.0004
H20 0.973 -6.970 -0.929 0.0001 -0.0001 0.0002
H21 3.811 -8.044 2.616 0.0015 0.0008 -0.0007
H22 4.805 -5.004 1.172 -0.0349 -0.0242 0.0251
H23 2.299 -3.357 4.587 -0.0003 0.0003 -0.0001
H24 -5.325 3.566 -2.076 0.0000 0.0001 -0.0001
H25 -3.354 7.775 -2.423 0.0001 -0.0002 0.0001